**Conformers, computed (isolated molecules, atoms numbered as in the SMILES, hydrogens last, ±0.1 kcal/mol)**

C#CC[C@@H]1C[C@H]1/C=C\C(C)(C)C

conformer: shape | relative energy (kcal/mol)
- 1: C2-C3-C4-C5 36°; C5-C6-C7-C8 -155°; C7-C8-C9-C10 -58° | 0.00
- 2: C2-C3-C4-C5 150°; C5-C6-C7-C8 -152°; C7-C8-C9-C10 -179° | 0.39
- 3: C2-C3-C4-C5 35°; C5-C6-C7-C8 -147°; C7-C8-C9-C10 0° | 0.67
- 4: C2-C3-C4-C5 -85°; C5-C6-C7-C8 -150°; C7-C8-C9-C10 63° | 0.70

C#CC[C@@H]1C[C@H]1/C=C/C1CC1

- 1: C2-C3-C4-C5 36°; C5-C6-C7-C8 90°; C7-C8-C9-C10 21° | 0.00
- 2: C2-C3-C4-C5 154°; C5-C6-C7-C8 96°; C7-C8-C9-C10 21° | 0.17
- 3: C2-C3-C4-C5 -85°; C5-C6-C7-C8 93°; C7-C8-C9-C10 20° | 0.30

C#CC[C@@H]1C[C@H]1/C=C\C1CC1

- 1: C2-C3-C4-C5 156°; C5-C6-C7-C8 121°; C7-C8-C9-C10 -140° | 0.00
- 2: C2-C3-C4-C5 152°; C5-C6-C7-C8 -153°; C7-C8-C9-C10 -121° | 0.43
- 3: C2-C3-C4-C5 152°; C5-C6-C7-C8 -50°; C7-C8-C9-C10 140° | 0.87
- 4: C2-C3-C4-C5 -84°; C5-C6-C7-C8 -152°; C7-C8-C9-C10 -123° | 0.99